Calculated conformers of C=C/C=C(/C(=O)CO)c1ccc(F)cc1 (isolated molecules, atoms numbered as in the SMILES, hydrogens last, from a machine-learned potential, ±0.4 kJ/mol)

| conformer | shape | ΔE (kJ/mol) |
| --- | --- | --- |
| 1 | C1-C2-C3-C4 180°; C3-C4-C5-O6 1°; C4-C5-C7-O8 179°; C5-C7-O8-H22 0°; C3-C4-C9-C10 90°; hydrogen bond O8-H···O6 2.00 Å | 0.00 |
| 2 | C1-C2-C3-C4 178°; C3-C4-C5-O6 -178°; C4-C5-C7-O8 179°; C5-C7-O8-H22 0°; C3-C4-C9-C10 125°; hydrogen bond O8-H···O6 1.96 Å | 0.68 |
| 3 | C1-C2-C3-C4 25°; C3-C4-C5-O6 7°; C4-C5-C7-O8 177°; C5-C7-O8-H22 1°; C3-C4-C9-C10 73°; hydrogen bond O8-H···O6 1.99 Å | 15.77 |
| 4 | C1-C2-C3-C4 -178°; C3-C4-C5-O6 21°; C4-C5-C7-O8 46°; C5-C7-O8-H22 -75°; C3-C4-C9-C10 60° | 18.49 |